**Computed electron affinities of radicals (gas phase, 298.15 K, machine-learned potential, ±2 kJ/mol)**

radical: anion; electron affinity (kJ/mol)
[CH2]S(=O)CC(O)=CC(F)(F)F: [CH2-]S(=O)CC(O)=CC(F)(F)F; 258.1
CS(=O)[CH]C(O)=CC(F)(F)F: CS(=O)[CH-]C(O)=CC(F)(F)F; 243.7
CS(=O)CC([O])=CC(F)(F)F: CS(=O)CC([O-])=CC(F)(F)F; 315.8
[CH2]C(=O)Nc1cc(Cc2ccccc2)[nH]n1: [CH2-]C(=O)Nc1cc(Cc2ccccc2)[nH]n1; 169.7
CC(=O)[N]c1cc(Cc2ccccc2)[nH]n1: CC(=O)[N-]c1cc(Cc2ccccc2)[nH]n1; 246.3
CC(=O)NC1=N[N]C(Cc2ccccc2)=C1: CC(=O)Nc1cc(Cc2ccccc2)[n-]n1; 282.5